**Bonds broken and formed (calculated, gas phase, 298.15 K, bond dissociation enthalpies in kJ/mol, machine-learned potential, ±2 kJ/mol)**

OCC1CCOCC1 + bromine (BrBr) → OCBr + BrC1CCOCC1
Broken: C-C in OCC1CCOCC1 360.2, Br-Br in bromine (BrBr) 192.5
Formed: C-Br in OCBr 287.5, C-Br in BrC1CCOCC1 299.9
ΔH = 552.7 - 587.4 = -34.7 kJ/mol

C=C(C)C1=NCCO1 + methane (C) → isobutene (C=C(C)C) + C1=NCCO1
Broken: C-C in C=C(C)C1=NCCO1 489.1, C-H in methane (C) 438.0
Formed: C-C in isobutene (C=C(C)C) 415.3, C-H in C1=NCCO1 477.9
ΔH = 927.1 - 893.2 = 33.9 kJ/mol

CC(=O)C1=NCCO1 + ammonia (N) → methylamine (CN) + O=CC1=NCCO1
Broken: C-C in CC(=O)C1=NCCO1 373.5, N-H in ammonia (N) 448.6
Formed: C-N in methylamine (CN) 352.4, C-H in O=CC1=NCCO1 391.3
ΔH = 822.1 - 743.7 = 78.4 kJ/mol

CC(C)(C)C1=NCCO1 + bromine (BrBr) → CC(C)(Br)C1=NCCO1 + bromomethane (CBr)
Broken: C-C in CC(C)(C)C1=NCCO1 327.2, Br-Br in bromine (BrBr) 192.5
Formed: C-Br in CC(C)(Br)C1=NCCO1 246.3, C-Br in bromomethane (CBr) 293.5
ΔH = 519.7 - 539.8 = -20.1 kJ/mol